Bond dissociation enthalpy by substituent, calculated (isolated molecules, 298.15 K, ±0.5 kcal/mol)

substituent: molecule, product, bond dissociation enthalpy (kcal/mol)
vinyl: C=CCCCCCC, [CH2]C=C + [CH2]CCCC, 74.5
phenyl: CCCCCCc1ccccc1, [CH2]CCCC + [CH2]c1ccccc1, 77.2
carboxy: CCCCCCC(=O)O, [CH2]CCCC + [CH2]C(=O)O, 85.5
methoxy: CCCCCCOC, [CH2]CCCC + [CH2]OC, 85.8
methoxycarbonyl: CCCCCCC(=O)OC, [CH2]CCCC + [CH2]C(=O)OC, 85.8
isopropyl: CCCCCCC(C)C, [CH2]CCCC + [CH2]C(C)C, 88.0
hydroxymethyl: CCCCCCCO, [CH2]CCCC + [CH2]CO, 88.9
trifluoromethyl: CCCCCCC(F)(F)F, [CH2]CCCC + [CH2]C(F)(F)F, 93.2

methylthio: CSCCCCF, CSC[CH]CCF + [H], 97.5
hydroxy: OCCCCF, OC[CH]CCF + [H], 98.8
2-oxopropyl: CC(=O)CCCCCF, CC(=O)CC[CH]CCF + [H], 98.9
methoxymethyl: COCCCCCF, COCC[CH]CCF + [H], 99.2
cyanomethyl: N#CCCCCCF, N#CCC[CH]CCF + [H], 99.8
nitro: O=[N+]([O-])CCCCF, O=[N+]([O-])C[CH]CCF + [H], 99.8
acetoxy: CC(=O)OCCCCF, CC(=O)OC[CH]CCF + [H], 100.2
fluoro: FCCCCF, FC[CH]CCF + [H], 100.7

4-methoxyphenyl: COc1ccc(COCNC(C)=O)cc1, [CH2]c1ccc(OC)cc1 + CC(=O)NC[O], 75.4
formyl: CC(=O)NCOCC=O, CC(=O)NC[O] + [CH2]C=O, 79.0
H: COCNC(C)=O, [CH3] + CC(=O)NC[O], 84.4
amino: CC(=O)NCOCN, CC(=O)NC[O] + [CH2]N, 85.3
carbamoyl: CC(=O)NCOCC(N)=O, CC(=O)NC[O] + [CH2]C(N)=O, 85.3
trifluoromethyl: CC(=O)NCOCC(F)(F)F, CC(=O)NC[O] + [CH2]C(F)(F)F, 86.3
methoxy: COCOCNC(C)=O, [CH2]OC + CC(=O)NC[O], 89.1
methylsulfonyl: CC(=O)NCOCS(C)(=O)=O, CC(=O)NC[O] + [CH2]S(C)(=O)=O, 89.4